# Heats of reaction (calculated, isolated molecules, 298.15 K, ±3 kJ/mol)

reaction: type; heat of reaction (kJ/mol)
- CCOc1cn(CCCl)c(N)c1N(C)C + ClCl = CC(Cl)Oc1cn(CCCl)c(N)c1N(C)C + Cl: chlorination of a saturated carbon; -134
- C#Cc1cncc([N+](=O)[O-])c1 + O[N+](=O)[O-] = C#Cc1cc([N+](=O)[O-])cnc1[N+](=O)[O-] + O: nitration of the aromatic ring with nitric acid; -93
- C=Cc1cccc(C(N)=O)c1C=C + C = C=Cc1cccc(C)c1C=C + NC=O: exchange of groups with methane; 28
- CC(=O)OCOC(=O)COC(C)=O + ClCl = CC(=O)OCC(=O)OC(Cl)OC(C)=O + Cl: chlorination of a saturated carbon; -117